# Bond strengths of Fc1ccc(C2CC2)nc1 (computed, isolated molecules, 298.15 K, machine-learned potential, ±0.5 kcal/mol)

| bond | radicals formed | bond dissociation enthalpy (kcal/mol) |
| --- | --- | --- |
| C-F | fluorine atom, [F] + [c]1ccc(C2CC2)nc1 | 125.6 |
| C-C | Fc1cc[c]nc1 + [CH]1CC1 | 111.6 |
| C-H | Fc1[c]cc(C2CC2)nc1 + hydrogen atom, [H] | 114.5 |
| C-H | Fc1c[c]c(C2CC2)nc1 + hydrogen atom, [H] | 112.9 |
| C-H | Fc1ccc([C]2CC2)nc1 + hydrogen atom, [H] | 101.2 |
| C-H | Fc1ccc(C2[CH]C2)nc1 + hydrogen atom, [H] | 108.9 |
| C-H | Fc1[c]nc(C2CC2)cc1 + hydrogen atom, [H] | 107.8 |